Dissociation curves (calculated, isolated molecules, molecules kept rigid in the shapes that they have in contact, zero with the same shapes far apart, ±0.4 kJ/mol)

**Fc1ccn[nH]1 and C, N···C**

{"distance_angstrom": 2.95, "energy_kj_per_mol": -1}
{"distance_angstrom": 3.15, "energy_kj_per_mol": -7}
{"distance_angstrom": 3.35, "energy_kj_per_mol": -8}
{"distance_angstrom": 3.55, "energy_kj_per_mol": -7}
{"distance_angstrom": 3.75, "energy_kj_per_mol": -6}
{"distance_angstrom": 4.05, "energy_kj_per_mol": -4}
{"distance_angstrom": 4.35, "energy_kj_per_mol": -3}
{"distance_angstrom": 4.85, "energy_kj_per_mol": -2}
{"distance_angstrom": 5.35, "energy_kj_per_mol": -1}
{"distance_angstrom": 6.35, "energy_kj_per_mol": 0}
{"distance_angstrom": 7.35, "energy_kj_per_mol": 0}
{"distance_angstrom": 9.35, "energy_kj_per_mol": 0}

**CP(C)C=O and N, O···H**

{"distance_angstrom": 1.81, "energy_kj_per_mol": -8}
{"distance_angstrom": 2.01, "energy_kj_per_mol": -16}
{"distance_angstrom": 2.21, "energy_kj_per_mol": -18}
{"distance_angstrom": 2.41, "energy_kj_per_mol": -17}
{"distance_angstrom": 2.61, "energy_kj_per_mol": -15}
{"distance_angstrom": 2.91, "energy_kj_per_mol": -11}
{"distance_angstrom": 3.21, "energy_kj_per_mol": -9}
{"distance_angstrom": 3.71, "energy_kj_per_mol": -5}
{"distance_angstrom": 4.21, "energy_kj_per_mol": -3}
{"distance_angstrom": 5.21, "energy_kj_per_mol": -2}
{"distance_angstrom": 6.21, "energy_kj_per_mol": -1}
{"distance_angstrom": 8.21, "energy_kj_per_mol": 0}

**CCCCCN and c1ccncc1, C···C**

{"distance_angstrom": 3.17, "energy_kj_per_mol": -7}
{"distance_angstrom": 3.37, "energy_kj_per_mol": -16}
{"distance_angstrom": 3.57, "energy_kj_per_mol": -18}
{"distance_angstrom": 3.77, "energy_kj_per_mol": -17}
{"distance_angstrom": 3.97, "energy_kj_per_mol": -14}
{"distance_angstrom": 4.27, "energy_kj_per_mol": -11}
{"distance_angstrom": 4.57, "energy_kj_per_mol": -8}
{"distance_angstrom": 5.07, "energy_kj_per_mol": -5}
{"distance_angstrom": 5.57, "energy_kj_per_mol": -3}
{"distance_angstrom": 6.57, "energy_kj_per_mol": -1}
{"distance_angstrom": 7.57, "energy_kj_per_mol": 0}
{"distance_angstrom": 9.57, "energy_kj_per_mol": 0}